**Computed isomers of C8H9NO (gas phase, 298.15 K, from a machine-learned potential, ±0.2 kcal/mol)**

{"isomer": "C/[N+]([O-])=C/c1ccccc1", "enthalpy_above_the_lowest_of_these_kcal_per_mol": 0.0}
{"isomer": "C/[N+]([O-])=C\\c1ccccc1", "enthalpy_above_the_lowest_of_these_kcal_per_mol": 5.8}